Distorted molecules: computed positions (Å) and forces (eV/Å, ±0.009); atoms in the order of the SMILES, hydrogens last

CO[C@@](C)(O)C(F)F

Energy above the relaxed shape: 2.734 eV

atom x y z Fx Fy Fz
C1 0.390 -1.079 1.632 5.077 5.460 1.355
O2 0.664 -0.837 0.289 1.872 -0.709 0.513
C3 0.057 0.300 -0.183 0.144 -3.799 -6.212
C4 -1.355 0.137 -0.134 -6.121 1.397 -2.141
O5 0.382 1.436 0.290 4.815 4.850 2.190
C6 0.532 0.240 -1.789 -0.477 -4.398 4.481
F7 1.865 0.464 -1.690 0.483 1.883 -1.138
F8 -0.255 1.003 -2.494 0.666 1.334 -1.388
H9 0.599 -0.059 2.293 -1.089 -2.002 -1.616
H10 1.153 -1.631 2.084 0.771 -1.729 0.103
H11 -0.528 -1.373 1.727 -5.088 -2.000 1.135
H12 -1.716 0.440 0.903 0.013 -0.897 -1.371
H13 -1.774 -0.869 -0.608 1.085 1.929 1.616
H14 -1.871 0.978 -0.915 1.332 -2.074 2.356
H15 1.397 1.579 0.127 -2.775 -0.310 0.479
H16 0.530 -0.843 -2.081 -0.711 1.067 -0.363

CC(=O)C[C@@H]1N[C@H]1C

Energy above the relaxed shape: 5.908 eV

atom x y z Fx Fy Fz
C1 2.631 -0.072 0.992 2.348 -4.004 -1.544
C2 1.487 -1.062 1.182 2.481 -3.862 -1.040
O3 1.602 -2.347 1.230 -0.273 4.922 0.066
C4 0.180 -0.423 1.088 -0.652 -0.692 9.053
C5 -0.322 -0.340 -0.159 -4.219 1.619 -7.145
N6 0.193 0.868 -0.994 -1.296 0.886 14.388
C7 -1.379 0.682 -0.469 1.353 5.035 1.842
C8 -2.464 0.789 -1.591 4.252 -17.105 8.236
H9 3.643 -0.726 0.742 -2.544 1.857 0.541
H10 2.370 0.609 0.189 0.072 0.134 0.049
H11 2.786 0.408 1.905 0.288 1.113 1.394
H12 -0.413 -1.178 1.792 0.379 1.587 -1.606
H13 0.121 0.588 1.659 0.470 -1.488 -1.082
H14 -0.710 -1.249 -0.612 1.215 -0.367 -0.523
H15 0.087 0.708 -1.815 -1.377 -2.856 -13.044
H16 -1.505 1.481 0.491 0.118 -2.111 -2.783
H17 -2.147 -0.340 -2.268 -0.880 3.519 1.258
H18 -3.421 0.441 -1.274 -0.653 -0.101 0.887
H19 -2.602 1.456 -2.122 -1.081 11.913 -8.945

CC[C@@H](O)/C=C/c1ccc(C(F)(F)F)cc1

Energy above the relaxed shape: 3.219 eV

atom x y z Fx Fy Fz
C1 -3.116 -2.529 -0.515 4.146 -0.505 -1.132
C2 -2.042 -3.424 0.115 -1.295 3.820 1.400
C3 -1.200 -2.603 1.207 -0.782 -1.292 -3.972
O4 -0.399 -3.620 1.616 2.594 -0.944 4.549
C5 -0.294 -1.688 0.559 -0.351 7.940 0.253
C6 -0.419 -0.199 0.895 2.504 -8.329 -3.665
C7 0.404 0.762 0.305 1.697 3.112 -0.012
C8 1.313 0.665 -0.734 -0.129 -2.266 -2.090
C9 2.075 1.727 -1.306 0.950 -1.060 -0.762
C10 2.075 2.946 -0.723 -4.520 0.502 3.437
C11 2.699 4.148 -1.251 2.819 1.093 0.666
F12 1.884 4.956 -1.914 0.102 -0.255 -0.305
F13 3.351 4.966 -0.332 -1.434 -0.846 -0.141
F14 3.745 3.746 -1.994 -0.372 0.270 -1.179
C15 1.030 3.093 0.377 4.064 1.193 -2.865
C16 0.375 2.078 0.875 -2.155 -2.682 1.263
H17 -3.628 -3.115 -1.178 -1.542 -0.949 -1.956
H18 -2.708 -1.615 -0.944 0.319 -0.319 -0.585
H19 -3.700 -2.174 0.185 -3.399 1.435 3.640
H20 -2.483 -4.216 0.640 -0.712 -1.149 0.776
H21 -1.480 -3.826 -0.662 1.735 -0.524 -0.928
H22 -1.753 -2.037 1.946 -0.665 -0.507 0.368
H23 0.136 -3.205 2.367 -0.635 -1.396 -1.445
H24 0.420 -1.948 -0.223 -0.281 -0.398 0.395
H25 -1.093 0.016 1.604 -2.279 1.101 2.479
H26 1.341 -0.333 -1.273 0.193 1.360 0.595
H27 2.718 1.600 -2.220 -0.810 -0.349 1.150
H28 0.901 4.000 0.862 0.114 1.832 0.554
H29 -0.253 2.217 1.765 0.125 0.115 -0.486

O=C(CCF)O/N=C\c1cccs1

Energy above the relaxed shape: 1.391 eV

atom x y z Fx Fy Fz
O1 2.847 0.066 -0.020 -1.981 -0.458 0.526
C2 1.838 -0.393 0.522 3.781 0.966 -0.896
C3 1.981 -1.358 1.624 1.485 -3.803 -5.563
C4 3.397 -1.808 1.889 1.247 2.087 -2.438
F5 3.364 -2.780 2.794 0.044 -1.340 1.546
O6 0.645 -0.037 0.053 0.246 0.407 -0.396
N7 -0.422 -0.557 0.784 2.344 -0.938 1.061
C8 -1.467 -0.104 0.317 -4.873 0.009 -0.517
C9 -1.845 0.767 -0.776 5.851 -0.533 0.845
C10 -3.037 1.142 -1.062 -5.792 1.699 -1.731
C11 -3.103 2.112 -2.127 -0.013 -0.652 -0.330
C12 -1.912 2.441 -2.657 1.694 -1.711 2.314
S13 -0.637 1.589 -1.761 -0.789 0.455 -0.557
H14 1.439 -2.279 1.232 0.427 0.830 0.531
H15 1.474 -1.115 2.399 -3.085 1.760 5.371
H16 4.009 -0.930 2.243 -0.397 -1.050 -0.243
H17 3.871 -2.225 0.931 -0.627 0.780 1.314
H18 -2.372 -0.516 0.808 0.640 0.250 -0.038
H19 -3.989 0.765 -0.646 0.899 0.128 0.062
H20 -3.954 2.408 -2.676 -1.249 0.313 0.153
H21 -1.644 3.064 -3.450 0.149 0.801 -1.012